## Conformers, calculated (isolated molecules, atoms numbered as in the SMILES, hydrogens last, from a machine-learned potential, ±0.4 kJ/mol)

### CC(=O)N[C@H]1N[C@@H]1CN

| conformer | shape | relative energy (kJ/mol) |
| --- | --- | --- |
| 1 | C1-C2-N4-C5 -178°; C2-N4-C5-N6 -168°; N6-C7-C8-N9 -43°; C7-C8-N9-H19 -85° | 0.00 |
| 2 | C1-C2-N4-C5 177°; C2-N4-C5-N6 -150°; N6-C7-C8-N9 -156°; C7-C8-N9-H19 45° | 2.72 |
| 3 | C1-C2-N4-C5 178°; C2-N4-C5-N6 -155°; N6-C7-C8-N9 -161°; C7-C8-N9-H19 174° | 3.69 |
| 4 | C1-C2-N4-C5 180°; C2-N4-C5-N6 -175°; N6-C7-C8-N9 82°; C7-C8-N9-H19 -61° | 9.32 |

### CP(C)c1ncccc1CF

| conformer | shape | relative energy (kJ/mol) |
| --- | --- | --- |
| 1 | C1-P2-C4-N5 51°; C8-C9-C10-F11 0° | 0.00 |
| 2 | C1-P2-C4-N5 14°; C8-C9-C10-F11 105° | 0.60 |

### N#CCCOCC#N

| conformer | shape | relative energy (kJ/mol) |
| --- | --- | --- |
| 1 | C2-C3-C4-O5 66°; C3-C4-O5-C6 -175°; C4-O5-C6-C7 -65° | 0.00 |
| 2 | C2-C3-C4-O5 178°; C3-C4-O5-C6 179°; C4-O5-C6-C7 -67° | 0.71 |
| 3 | C2-C3-C4-O5 64°; C3-C4-O5-C6 178°; C4-O5-C6-C7 64° | 3.50 |
| 4 | C2-C3-C4-O5 180°; C3-C4-O5-C6 -180°; C4-O5-C6-C7 180° | 6.28 |
| 5 | C2-C3-C4-O5 176°; C3-C4-O5-C6 78°; C4-O5-C6-C7 63° | 7.53 |

14
N#CCCOCC#N conformer 1, 0.00 kJ/mol
N -0.0031 -0.1792 -3.4803
C 0.5510 0.0783 -2.4995
C 1.2372 0.4316 -1.2570
C 0.2778 0.5261 -0.0870
O -0.2331 -0.7725 0.1446
C -1.2256 -0.8007 1.1333
C -0.6974 -0.4190 2.4584
N -0.2583 -0.0918 3.4763
H 1.7382 1.3886 -1.3961
H 1.9964 -0.3193 -1.0447
H -0.5391 1.2186 -0.3124
H 0.8122 0.8886 0.7949
H -2.0544 -0.1305 0.8885
H -1.6018 -1.8188 1.1810

14
N#CCCOCC#N conformer 2, 0.71 kJ/mol
N -1.1188 3.6440 0.0924
C -0.3888 2.7687 -0.0984
C 0.5053 1.6383 -0.3380
C -0.2205 0.3216 -0.1244
O 0.7161 -0.6994 -0.4160
C 0.1856 -1.9861 -0.2446
C -0.1118 -2.2785 1.1713
N -0.3499 -2.4765 2.2849
H 1.3556 1.7032 0.3385
H 0.8819 1.6914 -1.3581
H -0.5703 0.2421 0.9082
H -1.0845 0.2450 -0.7913
H -0.7319 -2.1233 -0.8240
H 0.9322 -2.6906 -0.6005

14
N#CCCOCC#N conformer 3, 3.50 kJ/mol
N 1.2937 -2.7796 -1.2680
C 1.4463 -1.8832 -0.5551
C 1.6524 -0.7412 0.3357
C 0.5876 0.3232 0.1564
O -0.6488 -0.2465 0.5392
C -1.7193 0.6539 0.4508
C -1.9723 1.0986 -0.9339
N -2.1438 1.4617 -2.0175
H 2.6322 -0.3126 0.1283
H 1.6486 -1.0942 1.3658
H 0.8207 1.1814 0.7948
H 0.5499 0.6586 -0.8834
H -2.6002 0.1372 0.8216
H -1.5469 1.5427 1.0653

14
N#CCCOCC#N conformer 4, 6.28 kJ/mol
N -1.4012 -3.3483 -1.6139
C -1.0181 -2.6280 -0.7955
C -0.5279 -1.6838 0.2057
C -0.1896 -0.3491 -0.4351
O 0.2696 0.4883 0.6048
C 0.6134 1.7613 0.1174
C 1.0698 2.5846 1.2394
N 1.4340 3.2568 2.1048
H 0.3573 -2.0963 0.6864
H -1.2893 -1.5416 0.9704
H 0.5850 -0.4766 -1.1977
H -1.0747 0.0816 -0.9134
H 1.4171 1.6994 -0.6225
H -0.2455 2.2518 -0.3508

### CP(C)[C@H](C=O)/C=C\c1ccco1

| conformer | shape | relative energy (kJ/mol) |
| --- | --- | --- |
| 1 | C1-P2-C4-C5 79°; P2-C4-C5-O6 -104°; P2-C4-C7-C8 -97°; C7-C8-C9-C10 178° | 0.00 |
| 2 | C1-P2-C4-C5 60°; P2-C4-C5-O6 -92°; P2-C4-C7-C8 -85°; C7-C8-C9-C10 180° | 5.78 |
| 3 | C1-P2-C4-C5 78°; P2-C4-C5-O6 -101°; P2-C4-C7-C8 -101°; C7-C8-C9-C10 10° | 7.85 |
| 4 | C1-P2-C4-C5 -164°; P2-C4-C5-O6 -101°; P2-C4-C7-C8 -103°; C7-C8-C9-C10 176° | 8.90 |
| 5 | C1-P2-C4-C5 -70°; P2-C4-C5-O6 5°; P2-C4-C7-C8 -111°; C7-C8-C9-C10 179° | 12.61 |

### C=Cc1cc(N)ccc1C(C)(C)C

| conformer | shape | relative energy (kJ/mol) |
| --- | --- | --- |
| 1 | C1-C2-C3-C4 -38°; C4-C5-N6-H18 -26°; C8-C9-C10-C11 7° | 0.00 |
| 2 | C1-C2-C3-C4 -38°; C4-C5-N6-H18 28°; C8-C9-C10-C11 7° | 0.21 |
| 3 | C1-C2-C3-C4 179°; C4-C5-N6-H18 -156°; C8-C9-C10-C11 -116° | 24.28 |

### CC[C@H]1O[C@H]1N(C)C

| conformer | shape | relative energy (kJ/mol) |
| --- | --- | --- |
| 1 | C1-C2-C3-O4 73°; O4-C5-N6-C7 -76° | 0.00 |
| 2 | C1-C2-C3-O4 -172°; O4-C5-N6-C7 -70° | 1.08 |
| 3 | C1-C2-C3-O4 -160°; O4-C5-N6-C7 -77° | 12.84 |
| 4 | C1-C2-C3-O4 85°; O4-C5-N6-C7 -75° | 13.00 |